# Conformers (calculated, gas phase, atoms numbered as in the SMILES, hydrogens last, machine-learned potential, ±0.004 eV)

## C[C@@H](O)C[N+](=O)[O-]

conformer: shape | ΔE (eV)
1: C1-C2-O3-H12 -176°; C1-C2-C4-N5 172°; C2-C4-N5-O6 18°; hydrogen bond O3-H···O6 2.11 Å | 0.000
2: C1-C2-O3-H12 74°; C1-C2-C4-N5 -53°; C2-C4-N5-O6 122°; hydrogen bond O3-H···O7 2.10 Å | 0.026
3: C1-C2-O3-H12 -75°; C1-C2-C4-N5 176°; C2-C4-N5-O6 130° | 0.091
4: C1-C2-O3-H12 -56°; C1-C2-C4-N5 61°; C2-C4-N5-O6 65° | 0.103
5: C1-C2-O3-H12 169°; C1-C2-C4-N5 -69°; C2-C4-N5-O6 84° | 0.140

## C[Si](C)(C)BCC(F)(F)F

1: C1-Si2-B5-C6 -160°; Si2-B5-C6-C7 9°; B5-C6-C7-F8 -175° | 0.000
2: C1-Si2-B5-C6 121°; Si2-B5-C6-C7 -180°; B5-C6-C7-F8 180° | 0.013
3: C1-Si2-B5-C6 -13°; Si2-B5-C6-C7 -179°; B5-C6-C7-F8 60° | 0.013
4: C1-Si2-B5-C6 -59°; Si2-B5-C6-C7 -179°; B5-C6-C7-F8 -60° | 0.025

## Cc1ccccc1Sc1cc(N)sc1F

1: C6-C7-S8-C9 8°; C7-S8-C9-C10 79°; C10-C11-N12-H24 3° | 0.000
2: C6-C7-S8-C9 8°; C7-S8-C9-C10 76°; C10-C11-N12-H24 -1° | 0.001
3: C6-C7-S8-C9 122°; C7-S8-C9-C10 -45°; C10-C11-N12-H24 128° | 0.008
4: C6-C7-S8-C9 121°; C7-S8-C9-C10 128°; C10-C11-N12-H24 124° | 0.044